## Reaction enthalpies from bond strengths (calculated, isolated molecules, 298.15 K, bond dissociation enthalpies in kcal/mol, ±0.4 kcal/mol)

SCC=NCCl + C -> CCl + CN=CCS; broken Cl-C in SCC=NCCl 71.2, C-H in C 104.7; formed Cl-C in CCl 83.6, C-H in CN=CCS 88.7; ΔH 175.9 - 172.3 = 3.6 kcal/mol